Conformers, computed (isolated molecules, atoms numbered as in the SMILES, hydrogens last, ±0.1 kcal/mol):

CO[C@H]1[C@H](NO)[C@H]2NCC[C@@H]2N[C@H]1O[C@H](C)P(C)C:

conformer: shape | ΔE (kcal/mol)
1: C1-O2-C3-C4 172°; C3-C4-N5-O6 166°; C4-N5-O6-H26 84°; N12-C13-O14-C15 -87°; C13-O14-C15-C16 -151°; O2 on C3 equatorial; N5 on C4 equatorial; N8 on C7 equatorial; C10 on C11 equatorial; O14 on C13 axial | 0.00
2: C1-O2-C3-C4 174°; C3-C4-N5-O6 165°; C4-N5-O6-H26 87°; N12-C13-O14-C15 -61°; C13-O14-C15-C16 -70°; O2 on C3 equatorial; N5 on C4 equatorial; N8 on C7 equatorial; C10 on C11 equatorial; O14 on C13 axial | 0.32
3: C1-O2-C3-C4 172°; C3-C4-N5-O6 -61°; C4-N5-O6-H26 -114°; N12-C13-O14-C15 -66°; C13-O14-C15-C16 -76°; O2 on C3 equatorial; N5 on C4 equatorial; N8 on C7 equatorial; C10 on C11 equatorial; O14 on C13 axial | 1.27
4: C1-O2-C3-C4 91°; C3-C4-N5-O6 -74°; C4-N5-O6-H26 130°; N12-C13-O14-C15 -136°; C13-O14-C15-C16 -154°; O2 on C3 equatorial; N5 on C4 equatorial; N8 on C7 equatorial; C10 on C11 equatorial; O14 on C13 axial | 1.95
5: C1-O2-C3-C4 148°; C3-C4-N5-O6 -73°; C4-N5-O6-H26 129°; N12-C13-O14-C15 -137°; C13-O14-C15-C16 -155°; O2 on C3 equatorial; N5 on C4 equatorial; N8 on C7 equatorial; C10 on C11 equatorial; O14 on C13 axial | 2.78

CO[C@H]1[C@H](NO)[C@H]2NCC[C@@H]2N[C@@H]1O[C@H](C)P(C)C:

1: C1-O2-C3-C4 139°; C3-C4-N5-O6 -52°; C4-N5-O6-H26 -129°; N12-C13-O14-C15 80°; C13-O14-C15-C16 -119°; O2 on C3 equatorial; N5 on C4 equatorial; N8 on C7 equatorial; C10 on C11 equatorial; O14 on C13 equatorial | 0.00
2: C1-O2-C3-C4 98°; C3-C4-N5-O6 -177°; C4-N5-O6-H26 -121°; N12-C13-O14-C15 104°; C13-O14-C15-C16 -69°; O2 on C3 equatorial; N5 on C4 equatorial; N8 on C7 equatorial; C10 on C11 equatorial; O14 on C13 equatorial | 2.18
3: C1-O2-C3-C4 128°; C3-C4-N5-O6 -179°; C4-N5-O6-H26 -120°; N12-C13-O14-C15 73°; C13-O14-C15-C16 -157°; O2 on C3 equatorial; N5 on C4 equatorial; N8 on C7 equatorial; C10 on C11 equatorial; O14 on C13 equatorial | 2.37
4: C1-O2-C3-C4 138°; C3-C4-N5-O6 170°; C4-N5-O6-H26 137°; N12-C13-O14-C15 82°; C13-O14-C15-C16 -158°; O2 on C3 equatorial; N5 on C4 equatorial; N8 on C7 equatorial; C10 on C11 equatorial; O14 on C13 equatorial | 2.75
5: C1-O2-C3-C4 -52°; C3-C4-N5-O6 -68°; C4-N5-O6-H26 120°; N12-C13-O14-C15 -63°; C13-O14-C15-C16 -103°; O2 on C3 equatorial; N5 on C4 equatorial; N8 on C7 equatorial; C10 on C11 equatorial; O14 on C13 equatorial | 3.69

CO[C@H]1[C@H](NO)[C@@H]2NCC[C@@H]2N[C@H]1O[C@@H](C)P(C)C:

1: C1-O2-C3-C4 94°; C3-C4-N5-O6 -67°; C4-N5-O6-H26 -52°; N12-C13-O14-C15 -140°; C13-O14-C15-C16 79°; O2 on C3 equatorial; N5 on C4 equatorial; N8 on C7 axial; C10 on C11 equatorial; O14 on C13 axial; hydrogen bond O6-H···N8 1.92 Å | 0.00
2: C1-O2-C3-C4 -63°; C3-C4-N5-O6 155°; C4-N5-O6-H26 129°; N12-C13-O14-C15 -92°; C13-O14-C15-C16 55°; O2 on C3 equatorial; N5 on C4 equatorial; N8 on C7 axial; C10 on C11 equatorial; O14 on C13 axial | 4.03
3: C1-O2-C3-C4 169°; C3-C4-N5-O6 -67°; C4-N5-O6-H26 120°; N12-C13-O14-C15 -74°; C13-O14-C15-C16 153°; O2 on C3 equatorial; N5 on C4 equatorial; N8 on C7 axial; C10 on C11 equatorial; O14 on C13 axial; hydrogen bond N8-H···O6 2.25 Å | 4.11
4: C1-O2-C3-C4 79°; C3-C4-N5-O6 165°; C4-N5-O6-H26 48°; N12-C13-O14-C15 -84°; C13-O14-C15-C16 128°; hydrogen bond O6-H···N8 1.88 Å | 4.89
5: C1-O2-C3-C4 156°; C3-C4-N5-O6 163°; C4-N5-O6-H26 131°; N12-C13-O14-C15 -137°; C13-O14-C15-C16 81°; O2 on C3 equatorial; N5 on C4 equatorial; N8 on C7 axial; C10 on C11 equatorial; O14 on C13 axial | 5.29

c1ccc(CCOCOc2ccccc2)cc1:

1: C3-C4-C5-C6 -64°; C4-C5-C6-O7 -60°; C5-C6-O7-C8 159°; C6-O7-C8-O9 -64°; O7-C8-O9-C10 -70° | 0.00
2: C3-C4-C5-C6 -92°; C4-C5-C6-O7 -179°; C5-C6-O7-C8 -180°; C6-O7-C8-O9 -64°; O7-C8-O9-C10 -72° | 1.29
3: C3-C4-C5-C6 -92°; C4-C5-C6-O7 -180°; C5-C6-O7-C8 176°; C6-O7-C8-O9 -67°; O7-C8-O9-C10 -71° | 1.31
4: C3-C4-C5-C6 -89°; C4-C5-C6-O7 -68°; C5-C6-O7-C8 170°; C6-O7-C8-O9 63°; O7-C8-O9-C10 71° | 1.45
5: C3-C4-C5-C6 -84°; C4-C5-C6-O7 -177°; C5-C6-O7-C8 -97°; C6-O7-C8-O9 64°; O7-C8-O9-C10 73° | 1.69

CC(=O)NC[C@H](N)C(C)C:

1: C1-C2-N4-C5 -177°; C2-N4-C5-C6 -155°; N4-C5-C6-N7 -52°; C5-C6-N7-H18 169°; C5-C6-C8-C9 -57° | 0.00
2: C1-C2-N4-C5 179°; C2-N4-C5-C6 -144°; N4-C5-C6-N7 -58°; C5-C6-N7-H18 171°; C5-C6-C8-C9 -172° | 0.20
3: C1-C2-N4-C5 179°; C2-N4-C5-C6 -103°; N4-C5-C6-N7 -171°; C5-C6-N7-H18 174°; C5-C6-C8-C9 -168° | 1.33
4: C1-C2-N4-C5 -179°; C2-N4-C5-C6 -99°; N4-C5-C6-N7 64°; C5-C6-N7-H18 -61°; C5-C6-C8-C9 -49° | 1.44
5: C1-C2-N4-C5 -179°; C2-N4-C5-C6 -83°; N4-C5-C6-N7 -62°; C5-C6-N7-H18 66°; C5-C6-C8-C9 56° | 1.44

O=C(Oc1c[nH]nn1)[C@]12CCC[C@@H]3CCS[C@@]31CCCN2:

1: O1-C2-O3-C4 3°; C2-O3-C4-C5 1°; O1-C2-C9-C10 28°; C2 on C9 axial; N21 on C9 equatorial; C14 on C13 axial; S16 on C17 equatorial; C18 on C17 axial; C2 on C9 equatorial; C10 on C9 axial; S16 on C17 axial; C13 on C17 equatorial | 0.00
2: O1-C2-O3-C4 -12°; C2-O3-C4-C5 8°; O1-C2-C9-C10 -113° | 0.42
3: O1-C2-O3-C4 6°; C2-O3-C4-C5 87°; O1-C2-C9-C10 46°; C2 on C9 axial; N21 on C9 equatorial; C14 on C13 axial; S16 on C17 equatorial; C18 on C17 axial; C2 on C9 equatorial; C10 on C9 axial; S16 on C17 axial; C13 on C17 equatorial | 1.29
4: O1-C2-O3-C4 5°; C2-O3-C4-C5 4°; O1-C2-C9-C10 51° | 1.42
5: O1-C2-O3-C4 -11°; C2-O3-C4-C5 8°; O1-C2-C9-C10 -111° | 2.02